# Computed enthalpies of isomers of C6H11N2O3P (isolated molecules, 298.15 K, ±0.9 kJ/mol)

isomer: relative enthalpy (kJ/mol)
- CP(C)CC(=O)O/N=C/C(N)=O: 0
- CP(C)CC(=O)O/N=C\C(N)=O: 15